Bond dissociation enthalpies (computed, isolated molecules, 298.15 K, machine-learned potential, ±2 kJ/mol)

CN(C)CN(C)C(=O)CC#N

bond: radicals formed | bond dissociation enthalpy (kJ/mol)
- C-N: C[N]C + [CH2]N(C)C(=O)CC#N | 317
- C-C: CN(C)CN(C)[C]=O + [CH2]C#N | 321
- C-N: methyl radical, [CH3] + C[N]CN(C)C(=O)CC#N | 333
- C-N: [CH2]N(C)C + C[N]C(=O)CC#N | 358
- C-N: CN(C)C[N]C(=O)CC#N + methyl radical, [CH3] | 376
- C-H: CN(C)[CH]N(C)C(=O)CC#N + hydrogen atom, [H] | 382
- C-H: CN(C)CN(C)C(=O)[CH]C#N + hydrogen atom, [H] | 387
- C-H: [CH2]N(C)CN(C)C(=O)CC#N + hydrogen atom, [H] | 388
- C-H: [CH2]N(CN(C)C)C(=O)CC#N + hydrogen atom, [H] | 391
- C-N: C[N]CN(C)C + N#CC[C]=O | 394
- C-C: [CH2]C(=O)N(C)CN(C)C + [C]#N | 485

CN(C)CN(C)C(=O)CC(=O)O

- C-N: C[N]C + [CH2]N(C)C(=O)CC(=O)O | 313
- C-N: methyl radical, [CH3] + C[N]CN(C)C(=O)CC(=O)O | 333
- C-C: CN(C)CN(C)[C]=O + [CH2]C(=O)O | 342
- C-N: [CH2]N(C)C + C[N]C(=O)CC(=O)O | 358
- C-C: [CH2]C(=O)N(C)CN(C)C + O=[C]O | 377
- C-N: CN(C)C[N]C(=O)CC(=O)O + methyl radical, [CH3] | 379
- C-H: CN(C)[CH]N(C)C(=O)CC(=O)O + hydrogen atom, [H] | 379
- C-H: CN(C)CN(C)C(=O)[CH]C(=O)O + hydrogen atom, [H] | 389
- C-H: [CH2]N(C)CN(C)C(=O)CC(=O)O + hydrogen atom, [H] | 391
- C-N: C[N]CN(C)C + O=[C]CC(=O)O | 396
- C-H: [CH2]N(CN(C)C)C(=O)CC(=O)O + hydrogen atom, [H] | 399
- O-H: CN(C)CN(C)C(=O)CC([O])=O + hydrogen atom, [H] | 464
- C-O: CN(C)CN(C)C(=O)C[C]=O + hydroxyl radical, [OH] | 465

CN(C)CN(C)C(=O)CC1CC1

- C-N: C[N]C + [CH2]N(C)C(=O)CC1CC1 | 315
- C-N: methyl radical, [CH3] + C[N]CN(C)C(=O)CC1CC1 | 332
- C-C: CN(C)CN(C)[C]=O + [CH2]C1CC1 | 341
- C-N: [CH2]N(C)C + C[N]C(=O)CC1CC1 | 350
- C-N: CN(C)C[N]C(=O)CC1CC1 + methyl radical, [CH3] | 367
- C-N: C[N]CN(C)C + O=[C]CC1CC1 | 378
- C-H: CN(C)CN(C)C(=O)[CH]C1CC1 + hydrogen atom, [H] | 380
- C-H: CN(C)[CH]N(C)C(=O)CC1CC1 + hydrogen atom, [H] | 382
- C-H: [CH2]N(C)CN(C)C(=O)CC1CC1 + hydrogen atom, [H] | 387
- C-H: [CH2]N(CN(C)C)C(=O)CC1CC1 + hydrogen atom, [H] | 389
- C-C: [CH2]C(=O)N(C)CN(C)C + [CH]1CC1 | 396
- C-H: CN(C)CN(C)C(=O)C[C]1CC1 + hydrogen atom, [H] | 443
- C-H: CN(C)CN(C)C(=O)CC1[CH]C1 + hydrogen atom, [H] | 455

CN(C)CN(C)C(=O)CC=O

- C-N: C[N]C + [CH2]N(C)C(=O)CC=O | 312
- C-C: CN(C)CN(C)[C]=O + [CH2]C=O | 322
- C-C: [CH2]C(=O)N(C)CN(C)C + formyl radical, [CH]=O | 332
- C-N: methyl radical, [CH3] + C[N]CN(C)C(=O)CC=O | 334
- C-N: [CH2]N(C)C + C[N]C(=O)CC=O | 356
- C-H: CN(C)CN(C)C(=O)C[C]=O + hydrogen atom, [H] | 375
- C-N: CN(C)C[N]C(=O)CC=O + methyl radical, [CH3] | 377
- C-H: CN(C)[CH]N(C)C(=O)CC=O + hydrogen atom, [H] | 379
- C-H: CN(C)CN(C)C(=O)[CH]C=O + hydrogen atom, [H] | 381
- C-N: C[N]CN(C)C + O=[C]CC=O | 387
- C-H: [CH2]N(C)CN(C)C(=O)CC=O + hydrogen atom, [H] | 388
- C-H: [CH2]N(CN(C)C)C(=O)CC=O + hydrogen atom, [H] | 391